Conformers (computed, isolated molecules, atoms numbered as in the SMILES, hydrogens last, ±0.1 kcal/mol)

**CCC#C[C@@H](O)c1csnc1/C(O)=N/c1cnsn1**

conformer	shape	ΔE (kcal/mol)
1	C4-C5-O6-H26 63°; C4-C5-C7-C8 123°; N10-C11-C12-O13 -30°; C11-C12-O13-H28 180°; C12-N14-C15-C16 -171°; hydrogen bond O6-H···N14 1.93 Å; hydrogen bond O13-H···N19 1.77 Å	0.00
2	C4-C5-O6-H26 57°; C4-C5-C7-C8 111°; N10-C11-C12-O13 -9°; C11-C12-O13-H28 4°; C12-N14-C15-C16 -11°; hydrogen bond O6-H···N14 1.94 Å; hydrogen bond O13-H···N10 1.99 Å	3.62

**CCC#C[C@@]1(C(=O)[C@@H]2O[C@@]2(F)SCOCC)C[C@H](C)CS1**

conformer	shape	ΔE (kcal/mol)
1	C4-C5-C6-O7 115°; C5-C6-C8-O9 171°; O9-C10-S12-C13 160°; C10-S12-C13-O14 -113°; S12-C13-O14-C15 67°	0.00
2	C4-C5-C6-O7 122°; C5-C6-C8-O9 -165°; O9-C10-S12-C13 168°; C10-S12-C13-O14 -62°; S12-C13-O14-C15 -70°	0.47
3	C4-C5-C6-O7 135°; C5-C6-C8-O9 -32°; O9-C10-S12-C13 -80°; C10-S12-C13-O14 52°; S12-C13-O14-C15 65°	2.27
4	C4-C5-C6-O7 133°; C5-C6-C8-O9 177°; O9-C10-S12-C13 -88°; C10-S12-C13-O14 69°; S12-C13-O14-C15 -173°	2.43
5	C4-C5-C6-O7 132°; C5-C6-C8-O9 -32°; O9-C10-S12-C13 -83°; C10-S12-C13-O14 54°; S12-C13-O14-C15 67°	2.73

**CCC#C[C@@]1(C(=O)[C@@H]2O[C@]2(F)SCOCC)C[C@@H](C)CS1**

conformer	shape	ΔE (kcal/mol)
1	C4-C5-C6-O7 129°; C5-C6-C8-O9 -178°; O9-C10-S12-C13 7°; C10-S12-C13-O14 98°; S12-C13-O14-C15 -74°	0.00
2	C4-C5-C6-O7 137°; C5-C6-C8-O9 -167°; O9-C10-S12-C13 -179°; C10-S12-C13-O14 75°; S12-C13-O14-C15 67°	0.16
3	C4-C5-C6-O7 129°; C5-C6-C8-O9 174°; O9-C10-S12-C13 35°; C10-S12-C13-O14 67°; S12-C13-O14-C15 69°	0.17
4	C4-C5-C6-O7 131°; C5-C6-C8-O9 -177°; O9-C10-S12-C13 -171°; C10-S12-C13-O14 -114°; S12-C13-O14-C15 73°	0.77

**CCC#C[C@@]1(C(=O)[C@H]2O[C@@]2(F)SCOCC)C[C@@H](C)CS1**

conformer	shape	ΔE (kcal/mol)
1	C4-C5-C6-O7 120°; C5-C6-C8-O9 141°; O9-C10-S12-C13 -180°; C10-S12-C13-O14 -69°; S12-C13-O14-C15 -66°	0.00
2	C4-C5-C6-O7 116°; C5-C6-C8-O9 23°; O9-C10-S12-C13 -86°; C10-S12-C13-O14 93°; S12-C13-O14-C15 -72°	0.07
3	C4-C5-C6-O7 128°; C5-C6-C8-O9 174°; O9-C10-S12-C13 -16°; C10-S12-C13-O14 -71°; S12-C13-O14-C15 -70°	1.20
4	C4-C5-C6-O7 116°; C5-C6-C8-O9 176°; O9-C10-S12-C13 -14°; C10-S12-C13-O14 -70°; S12-C13-O14-C15 146°	1.67
5	C4-C5-C6-O7 177°; C5-C6-C8-O9 -161°; O9-C10-S12-C13 -33°; C10-S12-C13-O14 -69°; S12-C13-O14-C15 -70°	3.69

**CCC#C[C@@]1(/C=N/O)CCC[C@@H]1F**

conformer	shape	ΔE (kcal/mol)
1	C4-C5-C6-N7 120°; C6-N7-O8-H20 -179°	0.00
2	C4-C5-C6-N7 121°; C6-N7-O8-H20 -179°	0.04
3	C4-C5-C6-N7 2°; C6-N7-O8-H20 180°	0.24
4	C4-C5-C6-N7 125°; C6-N7-O8-H20 180°	0.82
5	C4-C5-C6-N7 125°; C6-N7-O8-H20 179°	0.85

**CCC#C[C@@]1(/C=N\O)CCC[C@@H]1F**

conformer	shape	ΔE (kcal/mol)
1	C4-C5-C6-N7 64°; C6-N7-O8-H20 -180°	0.00
2	C4-C5-C6-N7 -64°; C6-N7-O8-H20 -179°	0.18
3	C4-C5-C6-N7 64°; C6-N7-O8-H20 -178°	2.38
4	C4-C5-C6-N7 66°; C6-N7-O8-H20 -178°	2.91